**Bond strengths of CC(=O)C1CNC2(NO)CCNC12, computed (isolated molecules, 298.15 K, machine-learned potential, ±2 kJ/mol)**

bond  radicals formed                   bond dissociation enthalpy (kJ/mol)
C-H   CC(=O)C1CNC2(NO)[CH]CNC12 + [H]   417.9
N-H   CC(=O)C1C[N]C2(NO)CCNC12 + [H]    404.3
C-H   [CH2]C(=O)C1CNC2(NO)CCNC12 + [H]  402.2
C-H   CC(=O)C1CNC2(NO)CCN[C]12 + [H]    398.3
C-H   CC(=O)C1CNC2(NO)C[CH]NC12 + [H]   392.9
N-H   CC(=O)C1CNC2(NO)CC[N]C12 + [H]    392.2
C-H   CC(=O)[C]1CNC2(NO)CCNC12 + [H]    385.6
C-H   CC(=O)C1[CH]NC2(NO)CCNC12 + [H]   376.1
C-C   [CH3] + O=[C]C1CNC2(NO)CCNC12     361.1
C-C   C[C]=O + ONC12CCNC1[CH]CN2        353.8
N-H   CC(=O)C1CNC2([N]O)CCNC12 + [H]    343.9
O-H   CC(=O)C1CNC2(N[O])CCNC12 + [H]    314.1
C-N   CC(=O)C1CN[C]2CCNC21 + [NH]O      294.2
N-O   CC(=O)C1CNC2([NH])CCNC12 + [OH]   266.0